Computed reaction thermochemistry (isolated molecules, 298.15 K, ±0.02 to 0.05 eV)

| reaction | reaction enthalpy (eV) |
| --- | --- |
| COc1cnccc1SC + ClCl ⇌ COc1cnccc1SCCl + Cl | -1.178 |
| COc1cnccc1SC + OO ⇌ COc1cnccc1S(C)=O + O | -2.238 |
| COc1cnccc1SC + ClCl ⇌ COc1cnc(Cl)cc1SC + Cl | -1.314 |
| COc1cnccc1SC + O[N+](=O)[O-] ⇌ COc1cnc([N+](=O)[O-])cc1SC + O | -1.263 |
| CN(C)C(Cl)NC(=O)c1ccccc1 + ClCl ⇌ CN(C)C(Cl)(Cl)NC(=O)c1ccccc1 + Cl | -0.964 |
| CN(C)C(Cl)NC(=O)c1ccccc1 + O ⇌ CN(C)C(O)NC(=O)c1ccccc1 + Cl | -0.024 |
| CN(C)C(Cl)NC(=O)c1ccccc1 + O[N+](=O)[O-] ⇌ CN(C)C(Cl)NC(=O)c1ccc([N+](=O)[O-])cc1 + O | -1.267 |
| CN(C)C(Cl)NC(=O)c1ccccc1 + O[N+](=O)[O-] ⇌ CN(C)C(Cl)NC(=O)c1cccc([N+](=O)[O-])c1 + O | -1.287 |
| CCC(N)C(=O)NCO ⇌ CCC(N)C(=O)NC=O + [H][H] | 0.448 |
| CCC(N)C(=O)NCO + C ⇌ CCC(C)N + O=CNCO | 0.447 |
| CCC(N)C(=O)NCO + C ⇌ CCC + NCC(=O)NCO | 0.229 |
| CCC(N)C(=O)NCO + ClCl ⇌ NC(CCCl)C(=O)NCO + Cl | -1.240 |
| CC(CN)[N+](=O)[O-] + C ⇌ CC(C)[N+](=O)[O-] + CN | 0.224 |
| CC(CN)[N+](=O)[O-] + ClCl ⇌ CC(C(N)Cl)[N+](=O)[O-] + Cl | -1.406 |
| CC(CN)[N+](=O)[O-] + 3 [H][H] ⇌ CC(N)CN + 2 O | -4.453 |
| CC(CN)[N+](=O)[O-] + ClCl ⇌ CC(Cl)(CN)[N+](=O)[O-] + Cl | -1.159 |
| CCc1c[nH]cc1Cc1ccc(P(C)C)cc1 + ClCl ⇌ CCc1c[nH]cc1C(Cl)c1ccc(P(C)C)cc1 + Cl | -1.254 |
| CCc1c[nH]cc1Cc1ccc(P(C)C)cc1 + ClCl ⇌ CCc1c(Cc2ccc(P(C)C)cc2)c[nH]c1Cl + Cl | -1.235 |
| CCc1c[nH]cc1Cc1ccc(P(C)C)cc1 + ClCl ⇌ CCc1c[nH]cc1Cc1ccc(P(C)C)cc1Cl + Cl | -1.290 |
| CCc1c[nH]cc1Cc1ccc(P(C)C)cc1 + O[N+](=O)[O-] ⇌ CCc1c[nH]cc1Cc1ccc(P(C)C)cc1[N+](=O)[O-] + O | -1.255 |
| NC(O)COc1ccccc1 + ClCl ⇌ NC(O)COc1cccc(Cl)c1 + Cl | -1.274 |
| NC(O)COc1ccccc1 + ClCl ⇌ NC(O)C(Cl)Oc1ccccc1 + Cl | -1.336 |
| NC(O)COc1ccccc1 ⇌ NC(=O)COc1ccccc1 + [H][H] | 0.116 |
| NC(O)COc1ccccc1 + C ⇌ CCOc1ccccc1 + NCO | 0.333 |
| C#Cc1cc(C#N)nc(OC)c1 + C ⇌ C#C + COc1cc(C)cc(C#N)n1 | 0.230 |
| C#Cc1cc(C#N)nc(OC)c1 + C ⇌ C#Cc1cc(C)nc(OC)c1 + C#N | 0.182 |
| C#Cc1cc(C#N)nc(OC)c1 + O[N+](=O)[O-] ⇌ C#Cc1cc(OC)nc(C#N)c1[N+](=O)[O-] + O | -0.815 |
| C#Cc1cc(C#N)nc(OC)c1 + [H][H] ⇌ C=Cc1cc(C#N)nc(OC)c1 | -1.852 |
| FC(F)(F)c1ccc(C=CCS)cc1 + ClCl ⇌ FC(F)(F)c1ccc(C=CCS)c(Cl)c1 + Cl | -1.220 |
| FC(F)(F)c1ccc(C=CCS)cc1 + O ⇌ OC(CCS)c1ccc(C(F)(F)F)cc1 | -0.348 |
| FC(F)(F)c1ccc(C=CCS)cc1 + C ⇌ C=Cc1ccc(C(F)(F)F)cc1 + CCS | 0.233 |
| FC(F)(F)c1ccc(C=CCS)cc1 + ClCl ⇌ FC(F)(F)c1ccc(C=CC(S)Cl)cc1 + Cl | -1.156 |